**(BeO)3 clusters by shape (±0.4 kcal/mol), computed**

shape      neighbours per atom  length × width × height (Å)  energy above the lowest (kcal/mol)
flat ring  2.0                  2.8 × 2.7 × 0.0              0.0
chain      1.7                  7.1 × 0.0 × 0.0              96.7

Lowest (Å):
atom,x,y,z
Be,1.265,0.007,-0.000
O,0.783,1.373,0.004
Be,-0.635,1.078,-0.009
O,-1.578,-0.022,-0.023
Be,-0.613,-1.103,-0.024
O,0.812,-1.369,-0.015


**(KI)6 clusters by shape (±0.4 kcal/mol)**

| shape | neighbours per atom | length × width × height (Å) | energy above the lowest (kcal/mol) |
| --- | --- | --- | --- |
| flat ring | 2.0 | 12.5 × 12.0 × 0.1 | 55.1 |
| six-sided drum | 3.0 | 6.8 × 6.0 × 3.6 | 7.1 |
| block of 2 × 2 × 3 atoms | 3.3 | 6.8 × 3.7 × 3.6 | 0.0 |
| flat sheet | 2.7 | 16.7 × 3.9 × 0.0 | 30.8 |

Lowest (Å):
K (0.46, -0.23, 2.29); I (-0.10, 3.03, 3.06); K (-2.77, 2.83, 1.08); K (-0.59, 0.41, -2.21); I (-0.03, -2.86, -2.96); I (-1.24, 3.71, -1.75); I (-2.54, -0.46, 0.54); K (-1.58, -3.60, -0.11); I (2.41, 0.63, -0.46); K (2.63, -2.67, -0.96); I (1.10, -3.54, 1.86); K (1.45, 3.78, 0.21)


**(RbCl)12 clusters by shape (from a machine-learned potential, ±0.017 eV)**

| shape | neighbours per atom | length × width × height (Å) | energy above the lowest of the shapes tried (eV) |
| --- | --- | --- | --- |
| stack of 3 rings of 8 atoms | 3.3 | 7.8 × 7.7 × 6.3 | 1.17 |
| block of 2 × 2 × 6 atoms | 3.7 | 15.8 × 3.2 × 3.2 | 0.45 |
| hollow cage | 3.0 | 9.3 × 8.9 × 7.7 | 1.71 |
| stack of 2 rings of 12 atoms | 3.0 | 11.6 × 11.5 × 3.1 | 2.36 |
| block of 2 × 3 × 4 atoms | 3.8 | 9.6 × 6.4 × 3.2 | 0.00 |
| stack of 4 rings of 6 atoms | 3.5 | 9.5 × 6.3 × 5.5 | 0.59 |

Lowest (Å):
Rb 0.133 0.162 0.215
Cl 0.053 0.056 3.320
Rb 0.028 0.069 6.502
Cl 0.107 0.132 9.628
Cl 0.027 3.274 0.105
Rb 0.025 3.269 3.329
Cl 0.022 3.270 6.526
Rb 0.019 3.268 9.730
Rb 0.110 6.385 0.229
Cl 0.027 6.481 3.336
Rb 0.036 6.472 6.521
Cl 0.144 6.403 9.646
Cl 3.178 0.149 0.199
Rb 3.254 0.075 3.325
Cl 3.228 0.053 6.506
Rb 3.153 0.142 9.610
Rb 3.271 3.284 0.110
Cl 3.265 3.277 3.314
Rb 3.261 3.266 6.511
Cl 3.262 3.252 9.736
Cl 3.155 6.419 0.210
Rb 3.228 6.479 3.335
Cl 3.237 6.480 6.514
Rb 3.189 6.364 9.619